**Geometry and vibrations, calculated (isolated molecules, Å, at the energy minimum)**

CS(=O)(=O)[C@@H]1CCC[C@H]1/C=C\C1CCCCC1, C14H24O2S

41
CS(=O)(=O)[C@@H]1CCC[C@H]1/C=C\C1CCCCC1 C14H24O2S
C 0.76 3.05 -1.02
H -1.24 3.69 -1.53
H 1.73 2.97 -1.52
H -0.47 -0.54 3.84
C -0.31 3.43 -2.04
C -0.29 -2.97 1.56
H -1.24 0.51 -1.57
H -1.64 1.02 2.27
H -1.01 -1.31 -3.53
C -1.02 -1.65 1.36
H 0.76 -4.05 3.12
H -1.34 -1.55 0.32
C -0.68 1.73 0.57
H 0.74 -0.49 1.04
C 1.11 -1.93 3.37
C -0.31 1.01 -1.82
C -0.05 -0.91 -3.84
C 0.33 1.65 -0.54
C 0.22 -3.11 2.99
C -0.12 -0.46 1.72
H 1.04 0.23 3.40
H -1.33 2.61 0.56
O 0.82 -1.31 -1.43
H -0.03 4.28 -2.66
C 0.39 -0.60 3.16
O 2.01 0.34 -2.85
H 0.29 2.09 -3.60
H 0.59 -1.70 -4.22
H 2.01 -1.95 2.74
H -1.92 -1.62 1.99
C -0.86 0.83 1.54
H -0.16 -0.12 -4.58
H -0.64 -3.14 3.67
H 1.44 -2.02 4.40
H 0.85 3.75 -0.20
C -0.49 2.15 -2.85
S 0.78 -0.27 -2.41
H 1.18 1.07 -0.22
H -0.95 -3.80 1.31
H -1.46 2.09 -3.35
H 0.55 -3.02 0.86

Frequencies (harmonic, cm-1): 11, 38, 48, 63, 81, 125, 128, 167, 187, 199, 235, 240, 265, 293, 322, 327, 347, 378, 412, 420, 440, 499, 522, 537, 545, 562, 589, 674, 738, 767, 799, 810, 832, 856, 864, 882, 906, 912, 930, 930, 940, 946, 968, 976, 979, 998, 1008, 1052, 1054, 1068, 1075, 1090, 1094, 1119, 1125, 1152, 1174, 1188, 1208, 1208, 1226, 1245, 1262, 1285, 1292, 1297, 1300, 1308, 1326, 1332, 1338, 1343, 1349, 1354, 1362, 1366, 1374, 1376, 1387, 1390, 1398, 1447, 1462, 1464, 1480, 1489, 1490, 1492, 1497, 1497, 1509, 1514, 1700, 3003, 3005, 3013, 3022, 3029, 3050, 3053, 3054, 3056, 3061, 3068, 3072, 3074, 3076, 3081, 3082, 3090, 3107, 3111, 3115, 3119, 3140, 3166, 3175
Zero-point energy: 957 kJ/mol
Entropy at 298.15 K (vibrations below 60 cm^-1 counted as 60): 554.1 J/(mol K)
Rotational constants (GHz): 0.682, 0.276, 0.223

O=NO[C@@H]1CCC[C@@H](Cc2ccccc2)C1, C13H17NO2

33
O=NO[C@@H]1CCC[C@@H](Cc2ccccc2)C1 C13H17NO2
H -1.89 -4.88 -1.94
C -2.48 -2.81 -1.89
C -0.20 -3.56 -1.76
C 0.33 2.24 2.28
O 2.51 1.49 1.55
H -2.76 -0.68 -1.82
C -0.21 0.23 -1.56
C -0.69 -1.19 -1.69
H -0.44 2.99 2.07
C 0.30 0.57 -0.15
H 0.18 2.69 -0.47
H 1.75 2.01 -0.86
H 0.75 2.48 3.26
C -2.04 -1.49 -1.80
C 1.41 2.37 1.23
C -1.56 -3.85 -1.87
C 0.92 1.96 -0.15
C -0.30 0.85 2.28
C -0.82 0.49 0.89
H -1.62 1.18 0.61
H -1.25 -0.51 0.89
H 1.29 -2.03 -1.59
H -3.54 -3.02 -1.98
H -1.10 0.80 3.01
H -1.01 0.91 -1.82
O 4.32 1.46 2.69
H 1.81 3.39 1.21
H 0.61 0.40 -2.27
H 0.46 0.12 2.58
C 0.23 -2.25 -1.67
N 3.44 2.17 2.37
H 1.07 -0.15 0.12
H 0.52 -4.37 -1.75

Frequencies (harmonic, cm-1): 26, 33, 40, 58, 102, 131, 176, 208, 240, 265, 283, 318, 350, 403, 411, 428, 466, 507, 531, 581, 601, 629, 711, 719, 758, 793, 816, 827, 858, 864, 866, 881, 923, 936, 949, 987, 992, 1004, 1019, 1022, 1050, 1061, 1075, 1081, 1110, 1124, 1141, 1172, 1173, 1194, 1199, 1234, 1247, 1272, 1300, 1306, 1331, 1347, 1356, 1368, 1370, 1377, 1389, 1397, 1403, 1413, 1474, 1484, 1486, 1493, 1495, 1504, 1533, 1632, 1654, 1689, 2998, 3019, 3020, 3030, 3032, 3042, 3067, 3072, 3079, 3082, 3084, 3092, 3166, 3170, 3185, 3194, 3206
Zero-point energy: 737 kJ/mol
Entropy at 298.15 K (vibrations below 60 cm^-1 counted as 60): 506.7 J/(mol K)
Rotational constants (GHz): 1.134, 0.238, 0.221

O=NO[C@@H]1CCC[C@H](Cc2ccccc2)C1, C13H17NO2

33
O=NO[C@@H]1CCC[C@H](Cc2ccccc2)C1 C13H17NO2
H -0.35 0.44 -1.10
H 2.54 -2.94 -3.78
C 1.86 -1.01 -0.48
H 0.14 -0.07 3.13
H 1.22 -2.91 0.29
C -0.23 0.60 2.35
C -1.72 0.86 2.55
H -3.35 1.90 1.56
H -2.26 -0.09 2.55
C 0.05 -0.01 0.98
H 1.92 -0.84 1.64
O -4.14 2.52 -2.11
N -3.76 1.78 -1.29
H 2.58 0.71 -1.54
C -0.51 0.89 -0.12
H 2.07 0.69 0.80
H 1.65 -4.13 -1.81
H -2.55 0.21 -0.03
C -1.99 1.14 0.09
C 1.55 -0.27 0.79
H -0.46 -0.98 0.92
H 0.02 1.85 -0.10
C 1.61 -2.38 -0.57
H -1.90 1.32 3.52
C -2.27 1.75 1.44
C 2.35 -2.40 -2.87
H -1.80 2.74 1.48
H 3.01 -0.51 -3.64
O -2.41 2.04 -0.96
C 2.61 -1.04 -2.78
H 0.32 1.54 2.44
C 2.37 -0.35 -1.60
C 1.85 -3.07 -1.75

Frequencies (harmonic, cm-1): 25, 33, 49, 63, 101, 142, 157, 193, 239, 270, 291, 334, 351, 391, 411, 417, 448, 483, 506, 551, 594, 629, 695, 712, 761, 799, 825, 839, 858, 862, 879, 895, 928, 942, 956, 981, 987, 1005, 1019, 1046, 1051, 1066, 1088, 1090, 1118, 1131, 1146, 1173, 1174, 1199, 1214, 1234, 1236, 1290, 1297, 1306, 1310, 1334, 1348, 1357, 1368, 1382, 1388, 1392, 1402, 1408, 1485, 1487, 1490, 1495, 1498, 1511, 1533, 1632, 1654, 1689, 2996, 3013, 3022, 3026, 3028, 3033, 3047, 3068, 3075, 3085, 3091, 3096, 3164, 3170, 3185, 3195, 3207
Zero-point energy: 737 kJ/mol
Entropy at 298.15 K (vibrations below 60 cm^-1 counted as 60): 508.6 J/(mol K)
Rotational constants (GHz): 0.761, 0.282, 0.226

NC[C@@H](O)C(=O)OCc1ccccc1, C10H13NO3

27
NC[C@@H](O)C(=O)OCc1ccccc1 C10H13NO3
C -2.42 0.27 3.43
H -1.00 -0.92 4.51
C -2.89 0.65 2.18
H 0.68 2.33 -2.30
C -1.26 -0.79 1.13
H -1.28 -1.29 -0.96
H -2.87 0.68 4.33
C 0.50 0.44 -1.13
H -3.71 1.35 2.10
H 2.25 1.40 -0.43
C 2.79 0.14 -2.08
O -0.55 0.90 -1.53
H 2.99 -0.69 -1.42
H 2.03 0.42 -3.94
H 2.76 -1.03 -3.76
H -2.66 0.42 0.05
H 3.73 0.68 -2.25
H 0.03 -1.86 2.47
C -2.31 0.12 1.03
C -1.37 -0.63 3.54
C -0.62 -1.36 -0.10
C -0.79 -1.16 2.39
O 1.64 2.23 -2.21
C 1.84 1.10 -1.40
N 2.17 -0.35 -3.30
H -0.31 -2.39 0.06
O 0.62 -0.67 -0.41

Frequencies (harmonic, cm-1): 22, 37, 46, 84, 115, 164, 188, 214, 250, 286, 328, 367, 393, 410, 445, 461, 518, 553, 620, 628, 640, 709, 768, 799, 840, 861, 863, 883, 932, 941, 990, 991, 1006, 1009, 1020, 1034, 1050, 1090, 1110, 1143, 1174, 1200, 1210, 1244, 1254, 1271, 1295, 1333, 1340, 1364, 1368, 1405, 1430, 1468, 1491, 1499, 1508, 1535, 1635, 1652, 1656, 1783, 3009, 3026, 3092, 3104, 3153, 3173, 3184, 3193, 3201, 3209, 3514, 3602, 3738
Zero-point energy: 587 kJ/mol
Entropy at 298.15 K (vibrations below 60 cm^-1 counted as 60): 481.4 J/(mol K)
Rotational constants (GHz): 1.679, 0.333, 0.314

CC(C)c1ccc2ccc(N(C)C)nc2c1, C14H18N2

34
CC(C)c1ccc2ccc(N(C)C)nc2c1 C14H18N2
H 0.40 1.53 -1.11
C 1.19 -0.17 2.30
H 1.68 2.49 3.14
N 2.08 0.40 3.18
H -3.00 1.72 -2.62
H -1.85 -2.82 -0.36
C -1.55 -1.19 -1.71
C -0.10 0.58 -0.96
H -2.20 -1.62 -2.47
H 1.13 0.17 5.07
C 0.56 -1.42 2.62
H 0.75 -1.91 3.56
C -1.13 0.78 -3.24
H 2.76 1.88 1.88
H -0.71 0.54 -5.35
H 0.47 -0.24 -4.29
H -0.75 -2.93 1.92
H 2.86 0.53 5.09
C -0.52 -1.34 0.47
C 2.49 1.77 2.93
H 2.32 -1.08 4.65
C 0.13 -0.10 0.26
H -0.57 1.72 -3.18
C -0.92 0.05 -1.94
N 0.96 0.47 1.17
C -2.61 1.13 -3.45
H -1.13 -0.96 -4.53
C -0.59 -0.02 -4.42
H 3.34 2.00 3.56
C -0.27 -1.99 1.71
H -3.21 0.22 -3.53
H -2.74 1.70 -4.37
C 2.08 -0.02 4.57
C -1.36 -1.87 -0.53

Frequencies (harmonic, cm-1): 34, 57, 81, 98, 118, 136, 157, 183, 198, 229, 233, 263, 266, 314, 352, 368, 377, 436, 455, 482, 508, 523, 566, 634, 657, 674, 697, 730, 792, 794, 808, 843, 892, 907, 932, 941, 964, 968, 974, 985, 1014, 1064, 1087, 1132, 1139, 1142, 1163, 1169, 1179, 1204, 1222, 1240, 1277, 1292, 1331, 1352, 1361, 1376, 1401, 1408, 1420, 1424, 1445, 1466, 1473, 1488, 1493, 1497, 1501, 1509, 1510, 1515, 1518, 1538, 1565, 1600, 1658, 1672, 2997, 3005, 3031, 3033, 3039, 3093, 3104, 3104, 3109, 3115, 3117, 3138, 3165, 3166, 3175, 3180, 3188, 3229
Zero-point energy: 768 kJ/mol
Entropy at 298.15 K (vibrations below 60 cm^-1 counted as 60): 519.5 J/(mol K)
Rotational constants (GHz): 1.308, 0.262, 0.229